Isomers of C5H5ClF2O (computed, gas phase, 298.15 K, ±0.8 kJ/mol)

isomer: ΔH relative to the lowest isomer listed (kJ/mol)
- O=C[C@H](/C=C/Cl)C(F)F: 6.1
- O=C[C@H](/C=C\Cl)C(F)F: 0.0